Bonds broken and formed, computed (isolated molecules, 298.15 K, bond dissociation enthalpies in kcal/mol, machine-learned potential, ±0.5 kcal/mol)

COC(C)=NCCCO + hydrogen peroxide, OO → COC(C)=NO + OCCCO: ΔH -25.0 kcal/mol
  broken: N-C in COC(C)=NCCCO 83.4, O-O in hydrogen peroxide, OO 50.1
  formed: N-O in COC(C)=NO 62.6, C-O in OCCCO 95.9

CC(C)(C)c1nnon1 + hydrogen sulfide, S → CC(C)(C)S + c1nnon1: ΔH 8.2 kcal/mol
  broken: C-C in CC(C)(C)c1nnon1 113.4, S-H in hydrogen sulfide, S 90.9
  formed: C-S in CC(C)(C)S 73.0, C-H in c1nnon1 123.1

CC(Cl)CC(F)(F)F + hydrogen peroxide, OO → CC(Cl)CO + OC(F)(F)F: ΔH -61.1 kcal/mol
  broken: C-C in CC(Cl)CC(F)(F)F 98.7, O-O in hydrogen peroxide, OO 50.1
  formed: C-O in CC(Cl)CO 95.3, C-O in OC(F)(F)F 114.6

CCn1cnnn1 + methane, C → CC(C)n1cnnn1 + hydrogen, [H][H]: ΔH 9.6 kcal/mol
  broken: C-H in CCn1cnnn1 94.3, C-H in methane, C 104.7
  formed: C-C in CC(C)n1cnnn1 85.3, H-H in hydrogen, [H][H] 104.1